## Enthalpies of homolysis of C#CCOC(=O)C(O)C(=O)OC, computed (isolated molecules, 298.15 K, machine-learned potential, ±2 kJ/mol)

bond: radicals formed, enthalpy of homolysis (kJ/mol)
- C-C: [C]#C + [CH2]OC(=O)C(O)C(=O)OC, 507.5
- C-O: C#C[CH2] + COC(=O)C(O)C([O])=O, 316.2
- C-O: C#CC[O] + COC(=O)C(O)[C]=O, 415.1
- C-C: C#CCO[C]=O + COC(=O)[CH]O, 311.2
- C-O: C#CCOC(=O)[CH]C(=O)OC + [OH], 374.6
- C-C: C#CCOC(=O)[CH]O + CO[C]=O, 310.2
- C-O: C#CCOC(=O)C(O)[C]=O + C[O], 418.8
- C-O: C#CCOC(=O)C(O)C([O])=O + [CH3], 373.7
- C-H: [C]#CCOC(=O)C(O)C(=O)OC + [H], 559.4
- C-H: C#C[CH]OC(=O)C(O)C(=O)OC + [H], 367.6
- C-H: C#CCOC(=O)[C](O)C(=O)OC + [H], 344.7
- O-H: C#CCOC(=O)C([O])C(=O)OC + [H], 465.6
- C-H: C#CCOC(=O)C(O)C(=O)O[CH2] + [H], 419.6